**Tautomeric equilibria (calculated, gas phase, 298.15 K, ±0.5 to 1 kcal/mol)**

{"tautomer_a": "CCC(Cc1ccncc1)N=O", "tautomer_b": "CCC(Cc1ccncc1)=NO", "delta_h_a_to_b_kcal_per_mol": -17.5, "delta_g_a_to_b_kcal_per_mol": -16.8}
{"tautomer_a": "COc1ccc(C2C(=O)NC(=O)C2B(O)O)cc1", "tautomer_b": "COc1ccc(C2C(=O)N=C(O)C2B(O)O)cc1", "delta_h_a_to_b_kcal_per_mol": 19.3, "delta_g_a_to_b_kcal_per_mol": 19.0}
{"tautomer_a": "COc1ccc(C2C(=O)NC(=O)C2B(O)O)cc1", "tautomer_b": "COc1ccc(C2=C(O)N=C(O)C2B(O)O)cc1", "delta_h_a_to_b_kcal_per_mol": 29.4, "delta_g_a_to_b_kcal_per_mol": 28.9}
{"tautomer_a": "COc1ccc(C2C(=O)NC(=O)C2B(O)O)cc1", "tautomer_b": "COc1ccc(C2=C(O)NC(=O)C2B(O)O)cc1", "delta_h_a_to_b_kcal_per_mol": 19.2, "delta_g_a_to_b_kcal_per_mol": 18.9}
{"tautomer_a": "COc1ccc(C2C(=O)NC(=O)C2B(O)O)cc1", "tautomer_b": "COc1ccc(-c2c(O)[nH]c(O)c2B(O)O)cc1", "delta_h_a_to_b_kcal_per_mol": 23.9, "delta_g_a_to_b_kcal_per_mol": 23.5}
{"tautomer_a": "O=C(CCCO)C(=O)Cc1ccccc1", "tautomer_b": "O=C(Cc1ccccc1)C(O)C=CCO", "delta_h_a_to_b_kcal_per_mol": 12.6, "delta_g_a_to_b_kcal_per_mol": 12.0}
{"tautomer_a": "O=C(CCCO)C(=O)Cc1ccccc1", "tautomer_b": "O=C(C=CCO)C(O)Cc1ccccc1", "delta_h_a_to_b_kcal_per_mol": 10.2, "delta_g_a_to_b_kcal_per_mol": 10.1}
{"tautomer_a": "O=C(CCCO)C(=O)Cc1ccccc1", "tautomer_b": "O=C(CCCO)C(O)=Cc1ccccc1", "delta_h_a_to_b_kcal_per_mol": -0.4, "delta_g_a_to_b_kcal_per_mol": -0.4}
{"tautomer_a": "O=C(CCCO)C(=O)Cc1ccccc1", "tautomer_b": "OCC=CC(O)C(O)=Cc1ccccc1", "delta_h_a_to_b_kcal_per_mol": 21.6, "delta_g_a_to_b_kcal_per_mol": 21.1}
{"tautomer_a": "C=Cc1csc(OC(C)=O)n1", "tautomer_b": "C=Cc1csc(OC(=C)O)n1", "delta_h_a_to_b_kcal_per_mol": 21.1, "delta_g_a_to_b_kcal_per_mol": 22.0}
{"tautomer_a": "CS(=O)(=O)c1ncc(O)cn1", "tautomer_b": "CS(=O)(=O)C1=NCC(=O)C=N1", "delta_h_a_to_b_kcal_per_mol": 20.7, "delta_g_a_to_b_kcal_per_mol": 20.0}
{"tautomer_a": "NC1CC(C(=O)Nc2ncccn2)Cc2cc3ccccc3cc21", "tautomer_b": "NC1CC(C(=O)N=c2nccc[nH]2)Cc2cc3ccccc3cc21", "delta_h_a_to_b_kcal_per_mol": 11.9, "delta_g_a_to_b_kcal_per_mol": 12.0}
{"tautomer_a": "NC1CC(C(=O)Nc2ncccn2)Cc2cc3ccccc3cc21", "tautomer_b": "NC1CC(=C(O)N=c2nccc[nH]2)Cc2cc3ccccc3cc21", "delta_h_a_to_b_kcal_per_mol": 29.3, "delta_g_a_to_b_kcal_per_mol": 29.5}
{"tautomer_a": "NC1CC(C(=O)Nc2ncccn2)Cc2cc3ccccc3cc21", "tautomer_b": "NC1CC(=C(O)Nc2ncccn2)Cc2cc3ccccc3cc21", "delta_h_a_to_b_kcal_per_mol": 15.8, "delta_g_a_to_b_kcal_per_mol": 15.8}
{"tautomer_a": "NC1CC(C(=O)Nc2ncccn2)Cc2cc3ccccc3cc21", "tautomer_b": "NC1CC(C(O)=Nc2ncccn2)Cc2cc3ccccc3cc21", "delta_h_a_to_b_kcal_per_mol": 8.2, "delta_g_a_to_b_kcal_per_mol": 8.4}